Reaction energies, calculated (isolated molecules, 298.15 K, from a machine-learned potential, ±0.03 eV):

reaction: ΔH (eV), ΔG (eV)
O=C(CCl)OC(S)Cl + hydrogen chloride (Cl) = O=C(CCl)OCS + chlorine (ClCl): 1.077, 1.057
O=C(CO)OCS + hydrogen chloride (Cl) = O=C(CCl)OCS + water (O): -0.049, -0.074
NCCNC(=O)OC(S)Cl + hydrogen chloride (Cl) = NCCNC(=O)OCS + chlorine (ClCl): 1.122, 1.104
NCCN + O=C(O)OCS = NCCNC(=O)OCS + water (O): -0.452, -0.403